Computed conformers (gas phase, atoms numbered as in the SMILES, hydrogens last, machine-learned potential, ±0.1 kcal/mol)

CSc1ccc(Sc2ccc(C(F)F)cn2)c(C)c1

| conformer | shape | ΔE (kcal/mol) |
| --- | --- | --- |
| 1 | C1-S2-C3-C4 179°; C5-C6-S7-C8 103°; C6-S7-C8-C9 -6°; C10-C11-C12-F13 24° | 0.00 |
| 2 | C1-S2-C3-C4 0°; C5-C6-S7-C8 -105°; C6-S7-C8-C9 178°; C10-C11-C12-F13 -162° | 0.36 |
| 3 | C1-S2-C3-C4 179°; C5-C6-S7-C8 -107°; C6-S7-C8-C9 -179°; C10-C11-C12-F13 34° | 0.37 |
| 4 | C1-S2-C3-C4 -179°; C5-C6-S7-C8 108°; C6-S7-C8-C9 178°; C10-C11-C12-F13 38° | 0.50 |

O=C(O)C[C@@H]1CCCC1=O

| conformer | shape | ΔE (kcal/mol) |
| --- | --- | --- |
| 1 | O1-C2-O3-H11 -1°; O1-C2-C4-C5 -10°; C2-C4-C5-C6 -72° | 0.00 |
| 2 | O1-C2-O3-H11 -178°; O1-C2-C4-C5 122°; C2-C4-C5-C6 -158°; hydrogen bond O3-H···O10 1.77 Å | 1.19 |
| 3 | O1-C2-O3-H11 -1°; O1-C2-C4-C5 -137°; C2-C4-C5-C6 48° | 1.52 |

C=C[C@@H](COC)N=C=O

| conformer | shape | ΔE (kcal/mol) |
| --- | --- | --- |
| 1 | C1-C2-C3-C4 -120°; C2-C3-C4-O5 -176°; C3-C4-O5-C6 -173°; C2-C3-N7-C8 -169° | 0.00 |
| 2 | C1-C2-C3-C4 107°; C2-C3-C4-O5 180°; C3-C4-O5-C6 -173°; C2-C3-N7-C8 -168° | 0.75 |
| 3 | C1-C2-C3-C4 117°; C2-C3-C4-O5 62°; C3-C4-O5-C6 175°; C2-C3-N7-C8 -70° | 0.85 |
| 4 | C1-C2-C3-C4 107°; C2-C3-C4-O5 171°; C3-C4-O5-C6 72°; C2-C3-N7-C8 -161° | 1.58 |
| 5 | C1-C2-C3-C4 1°; C2-C3-C4-O5 67°; C3-C4-O5-C6 173°; C2-C3-N7-C8 -74° | 2.11 |

CO/C(CCF)=N\CC(C)C

| conformer | shape | ΔE (kcal/mol) |
| --- | --- | --- |
| 1 | C1-O2-C3-C4 -2°; O2-C3-C4-C5 178°; C3-C4-C5-F6 -180°; C3-N7-C8-C9 173°; N7-C8-C9-C10 173° | 0.00 |
| 2 | C1-O2-C3-C4 2°; O2-C3-C4-C5 -179°; C3-C4-C5-F6 180°; C3-N7-C8-C9 -179°; N7-C8-C9-C10 -62° | 0.18 |
| 3 | C1-O2-C3-C4 -2°; O2-C3-C4-C5 -179°; C3-C4-C5-F6 -180°; C3-N7-C8-C9 115°; N7-C8-C9-C10 -65° | 0.45 |
| 4 | C1-O2-C3-C4 5°; O2-C3-C4-C5 -180°; C3-C4-C5-F6 180°; C3-N7-C8-C9 -86°; N7-C8-C9-C10 -59° | 0.59 |